Calculated positions (Å), a molecule relaxed and distorted. Atoms in the order of the SMILES, hydrogens last

**C[S@@](=O)/C=C/C=C/C=C\S**

1342 meV higher:
| atom | x (Å) | y (Å) | z (Å) |
| --- | --- | --- | --- |
| C1 | 4.041 | -0.477 | 1.222 |
| S2 | 3.488 | 0.481 | -0.205 |
| O3 | 3.278 | -0.621 | -1.361 |
| C4 | 1.864 | 0.792 | 0.409 |
| C5 | 0.812 | 0.283 | -0.228 |
| C6 | -0.533 | 0.606 | 0.203 |
| C7 | -1.711 | 0.082 | -0.386 |
| C8 | -2.987 | 0.363 | 0.075 |
| C9 | -4.139 | -0.156 | -0.606 |
| S10 | -4.005 | -1.217 | -2.076 |
| H11 | 4.079 | 0.239 | 2.062 |
| H12 | 3.422 | -1.254 | 1.357 |
| H13 | 5.113 | -0.786 | 0.995 |
| H14 | 1.842 | 1.508 | 1.282 |
| H15 | 0.952 | -0.315 | -1.039 |
| H16 | -0.691 | 1.306 | 1.094 |
| H17 | -1.456 | -0.472 | -1.242 |
| H18 | -3.199 | 1.050 | 0.890 |
| H19 | -5.043 | 0.152 | -0.178 |
| H20 | -5.348 | -1.352 | -2.028 |

Relaxed:
| atom | x (Å) | y (Å) | z (Å) |
| --- | --- | --- | --- |
| C1 | 4.107 | -0.442 | 1.166 |
| S2 | 3.483 | 0.447 | -0.269 |
| O3 | 3.294 | -0.556 | -1.341 |
| C4 | 1.886 | 0.805 | 0.407 |
| C5 | 0.794 | 0.321 | -0.198 |
| C6 | -0.558 | 0.601 | 0.229 |
| C7 | -1.640 | 0.089 | -0.394 |
| C8 | -2.995 | 0.350 | 0.023 |
| C9 | -4.094 | -0.139 | -0.582 |
| S10 | -4.041 | -1.161 | -2.005 |
| H11 | 4.111 | 0.221 | 2.029 |
| H12 | 3.469 | -1.307 | 1.334 |
| H13 | 5.122 | -0.752 | 0.927 |
| H14 | 1.862 | 1.477 | 1.256 |
| H15 | 0.942 | -0.323 | -1.060 |
| H16 | -0.694 | 1.249 | 1.088 |
| H17 | -1.484 | -0.558 | -1.251 |
| H18 | -3.140 | 0.986 | 0.888 |
| H19 | -5.077 | 0.100 | -0.206 |
| H20 | -5.351 | -1.408 | -2.044 |